Deprotonation enthalpies (computed, isolated molecules, 298.15 K, from a machine-learned potential, ±0.02 eV)

**C#Cc1cc2ccc(C(N)=O)cc2o1**

| ion formed | atom | deprotonation enthalpy (eV) |
| --- | --- | --- |
| C#Cc1cc2ccc(C([NH-])=O)cc2o1 | N | 15.195 |
| [C-]#Cc1cc2ccc(C(N)=O)cc2o1 | C | 15.499 |

**C#Cc1cc2ccc(C)cc2o1**

| ion formed | atom | deprotonation enthalpy (eV) |
| --- | --- | --- |
| [C-]#Cc1cc2ccc(C)cc2o1 | C | 15.759 |

**C#Cc1cc2ccc(C=C)cc2o1**

| ion formed | atom | deprotonation enthalpy (eV) |
| --- | --- | --- |
| [C-]#Cc1cc2ccc(C=C)cc2o1 | C | 15.650 |